Bonds broken and formed, calculated (isolated molecules, 298.15 K, bond dissociation enthalpies in kJ/mol, ±1.9 kJ/mol)

COCC(C)(C)F + Cl → CC(C)(F)COCCl + [H][H]; broken C-H in COCC(C)(C)F 404.2, Cl-H in Cl 431.1; formed C-Cl in CC(C)(F)COCCl 348.7, H-H in [H][H] 435.4; ΔH 835.3 - 784.1 = 51.2 kJ/mol